Computed reaction enthalpies from bond strengths (isolated molecules, 298.15 K, bond dissociation enthalpies in kJ/mol, from a machine-learned potential, ±2 kJ/mol)

CC(C)(C)C(=O)C=O + bromine (BrBr) → CC(C)(Br)C(=O)C=O + bromomethane (CBr): ΔH -18.5 kJ/mol
  broken: C-C in CC(C)(C)C(=O)C=O 319.1, Br-Br in bromine (BrBr) 192.5
  formed: C-Br in CC(C)(Br)C(=O)C=O 236.6, C-Br in bromomethane (CBr) 293.5

CC(C)C(=O)C=O + hydrogen peroxide (OO) → CC(C)C(=O)C(=O)O + water (O): ΔH -369.1 kJ/mol
  broken: C-H in CC(C)C(=O)C=O 369.0, O-O in hydrogen peroxide (OO) 209.5
  formed: C-O in CC(C)C(=O)C(=O)O 451.2, H-O in water (O) 496.4

CCC(=O)C(=O)N(C)C + water (O) → methanol (CO) + CC(=O)C(=O)N(C)C: ΔH 63.1 kJ/mol
  broken: C-C in CCC(=O)C(=O)N(C)C 349.3, O-H in water (O) 496.4
  formed: C-O in methanol (CO) 384.1, C-H in CC(=O)C(=O)N(C)C 398.5

CN(C)C(=O)C=O + chloromethane (CCl) → CC(=O)N(C)C + O=CCl: ΔH -47.1 kJ/mol
  broken: C-C in CN(C)C(=O)C=O 308.6, C-Cl in chloromethane (CCl) 349.7
  formed: C-C in CC(=O)N(C)C 358.3, C-Cl in O=CCl 347.1